**Bond dissociation enthalpies of C=CC(OC=CP(C)C)c1ccc(Cl)cc1 (computed, isolated molecules, 298.15 K, ±0.03 eV)**

bond,radicals formed,bond dissociation enthalpy (eV)
C-H,C=CC(OC=CP(C)C)c1c[c]c(Cl)cc1 + [H],4.960
C-H,C=CC(OC=CP(C)C)c1[c]cc(Cl)cc1 + [H],4.890
C-H,[CH]=CC(OC=CP(C)C)c1ccc(Cl)cc1 + [H],4.853
C-H,C=[C]C(OC=CP(C)C)c1ccc(Cl)cc1 + [H],4.787
C-H,C=CC(O[C]=CP(C)C)c1ccc(Cl)cc1 + [H],4.655
C-O,C=CC([O])c1ccc(Cl)cc1 + [CH]=CP(C)C,4.439
C-H,C=CC(OC=[C]P(C)C)c1ccc(Cl)cc1 + [H],4.389
C-H,[CH2]P(C)C=COC(C=C)c1ccc(Cl)cc1 + [H],4.235
C-Cl,C=CC(OC=CP(C)C)c1cc[c]cc1 + [Cl],4.209
C-P,[CH]=COC(C=C)c1ccc(Cl)cc1 + C[P]C,3.826
C-C,C=C[CH]OC=CP(C)C + Clc1cc[c]cc1,3.771
C-C,[CH]=C + CP(C)C=CO[CH]c1ccc(Cl)cc1,3.755
C-H,C=C[C](OC=CP(C)C)c1ccc(Cl)cc1 + [H],3.404
C-P,C=CC(OC=C[P]C)c1ccc(Cl)cc1 + [CH3],3.071
C-O,C=C[CH]c1ccc(Cl)cc1 + CP(C)C=C[O],1.700